## Calculated conformers (gas phase, atoms numbered as in the SMILES, hydrogens last, ±0.1 kcal/mol)

### O=C(C[C@@H]1CC[C@@H]2NCCC[C@H]12)c1cncnc1O

conformer,shape,energy above the lowest (kcal/mol)
1,O1-C2-C3-C4 100°; C2-C3-C4-C5 -61°; O1-C2-C13-C14 178°; N17-C18-O19-H38 -179°; C6 on C7 axial; C4 on C12 equatorial; hydrogen bond O19-H···O1 1.69 Å,0.00
2,O1-C2-C3-C4 -74°; C2-C3-C4-C5 -65°; O1-C2-C13-C14 -178°; N17-C18-O19-H38 180°; C6 on C7 axial; C4 on C12 equatorial; hydrogen bond O19-H···O1 1.68 Å,0.54
3,O1-C2-C3-C4 8°; C2-C3-C4-C5 -175°; O1-C2-C13-C14 179°; N17-C18-O19-H38 -180°; hydrogen bond O19-H···O1 1.70 Å,1.58
4,O1-C2-C3-C4 88°; C2-C3-C4-C5 -147°; O1-C2-C13-C14 177°; N17-C18-O19-H38 -179°; C6 on C7 axial; C4 on C12 equatorial; hydrogen bond O19-H···O1 1.68 Å,2.05

### O=C(C[C@@H]1CC[C@@H]2SCC[C@@H]2C1)c1ccccc1

conformer,shape,energy above the lowest (kcal/mol)
1,O1-C2-C3-C4 9°; C2-C3-C4-C5 -168°; O1-C2-C13-C14 175°; C3 on C4 equatorial; S8 on C7 axial; C10 on C11 equatorial,0.00
2,O1-C2-C3-C4 -7°; C2-C3-C4-C5 -72°; O1-C2-C13-C14 2°; C3 on C4 equatorial; S8 on C7 axial; C10 on C11 equatorial,0.21
3,O1-C2-C3-C4 -12°; C2-C3-C4-C5 -71°; O1-C2-C13-C14 -172°; C3 on C4 equatorial; S8 on C7 axial; C10 on C11 equatorial,0.26
4,O1-C2-C3-C4 105°; C2-C3-C4-C5 -64°; O1-C2-C13-C14 173°; C3 on C4 equatorial; S8 on C7 axial; C10 on C11 equatorial,0.83